Reaction enthalpies from bond strengths, calculated (isolated molecules, 298.15 K, bond dissociation enthalpies in kcal/mol, machine-learned potential, ±0.4 kcal/mol)

CC(=S)CN + hydrogen bromide (Br) -> NCC(=S)Br + methane (C): ΔH 1.5 kcal/mol
  broken: C-C in CC(=S)CN 83.1, Br-H in hydrogen bromide (Br) 87.2
  formed: C-Br in NCC(=S)Br 64.1, C-H in methane (C) 104.7